Vibrations of c1ccc([C@H]2C[C@H]2c2cccs2)cc1, C13H12S (computed, gas phase, harmonic)

Vibrational wavenumbers, cm⁻¹: 17, 37, 46, 133, 147, 219, 249, 330, 395, 411, 453, 481, 514, 552, 571, 626, 649, 700, 710, 711, 740, 759, 783, 829, 835, 858, 868, 910, 918, 927, 934, 988, 1005, 1018, 1041, 1053, 1066, 1078, 1082, 1100, 1105, 1129, 1146, 1172, 1197, 1198, 1243, 1275, 1319, 1352, 1388, 1397, 1415, 1480, 1487, 1500, 1537, 1586, 1629, 1655, 3149, 3152, 3167, 3175, 3178, 3187, 3196, 3207, 3212, 3226, 3240, 3256
Zero-point energy: 132.0 kcal/mol
Entropy at 298.15 K (vibrations below 60 cm^-1 counted as 60): 449.2 J/(mol K)
Rotational constants (GHz): 0.973, 0.504, 0.423